## Bond strengths (computed, gas phase, 298.15 K, some bonds left out, ±0.02 eV)

### Cc1cnn(C)n1

bond: radicals formed, bond dissociation enthalpy (eV)
- C-H: [CH2]c1cnn(C)n1 + [H] (hydrogen atom), 3.993
- C-H: [CH2]n1ncc(C)n1 + [H] (hydrogen atom), 4.081
- C-C: [CH3] (methyl radical) + Cn1n[c]cn1, 4.833

### Cc1cnn(C=NO)n1

- O-H: Cc1cnn(C=N[O])n1 + [H] (hydrogen atom), 3.754
- C-H: [CH2]c1cnn(C=NO)n1 + [H] (hydrogen atom), 3.991
- C-C: [CH3] (methyl radical) + ON=Cn1n[c]cn1, 4.909

### Cc1cnnc(C#N)c1

- C-H: [CH2]c1cnnc(C#N)c1 + [H] (hydrogen atom), 3.940
- C-C: [CH3] (methyl radical) + N#Cc1c[c]cnn1, 4.534
- C-H: Cc1[c]nnc(C#N)c1 + [H] (hydrogen atom), 4.731
- C-H: Cc1[c]c(C#N)nnc1 + [H] (hydrogen atom), 4.888
- C-C: Cc1c[c]nnc1 + [C]#N, 5.453

### Cc1cnnc(C=O)c1

- C-H: [CH2]c1cnnc(C=O)c1 + [H] (hydrogen atom), 3.938
- C-H: Cc1cnnc([C]=O)c1 + [H] (hydrogen atom), 4.078
- C-C: Cc1c[c]nnc1 + [CH]=O (formyl radical), 4.107
- C-C: [CH3] (methyl radical) + O=Cc1c[c]cnn1, 4.509
- C-H: Cc1[c]nnc(C=O)c1 + [H] (hydrogen atom), 4.713
- C-H: Cc1[c]c(C=O)nnc1 + [H] (hydrogen atom), 4.925

### Cc1cnncn1

- C-H: [CH2]c1cnncn1 + [H] (hydrogen atom), 3.973
- C-C: [CH3] (methyl radical) + [c]1cnncn1, 4.309
- C-H: Cc1[c]nncn1 + [H] (hydrogen atom), 4.681
- C-H: Cc1cnn[c]n1 + [H] (hydrogen atom), 4.761

### Cc1cnnn1C(C1CC1)[N+](=O)[O-]

- C-H: [CH2]c1cnnn1C(C1CC1)[N+](=O)[O-] + [H] (hydrogen atom), 3.918
- C-H: Cc1cnnn1[C](C1CC1)[N+](=O)[O-] + [H] (hydrogen atom), 3.996
- C-C: Cc1cnnn1[CH][N+](=O)[O-] + [CH]1CC1, 4.208
- C-H: Cc1cnnn1C([C]1CC1)[N+](=O)[O-] + [H] (hydrogen atom), 4.667
- C-H: Cc1cnnn1C(C1[CH]C1)[N+](=O)[O-] + [H] (hydrogen atom), 4.767
- C-C: [CH3] (methyl radical) + O=[N+]([O-])C(C1CC1)n1[c]cnn1, 4.918
- C-H: Cc1[c]nnn1C(C1CC1)[N+](=O)[O-] + [H] (hydrogen atom), 5.191